Calculated conformers (isolated molecules, atoms numbered as in the SMILES, hydrogens last, from a machine-learned potential, ±0.004 eV)

C=CCC/N=C/S(C)(=O)=O:

conformer,shape,energy above the lowest (eV)
1,C1-C2-C3-C4 115°; C2-C3-C4-N5 -68°; C3-C4-N5-C6 114°; N5-C6-S7-C8 6°,0.000
2,C1-C2-C3-C4 -114°; C2-C3-C4-N5 -65°; C3-C4-N5-C6 116°; N5-C6-S7-C8 -4°,0.001
3,C1-C2-C3-C4 -116°; C2-C3-C4-N5 -175°; C3-C4-N5-C6 -116°; N5-C6-S7-C8 3°,0.011
4,C1-C2-C3-C4 -117°; C2-C3-C4-N5 180°; C3-C4-N5-C6 117°; N5-C6-S7-C8 -3°,0.018
5,C1-C2-C3-C4 121°; C2-C3-C4-N5 64°; C3-C4-N5-C6 122°; N5-C6-S7-C8 -4°,0.026

C=CCC/N=C\S(C)(=O)=O:

conformer,shape,energy above the lowest (eV)
1,C1-C2-C3-C4 120°; C2-C3-C4-N5 -66°; C3-C4-N5-C6 118°; N5-C6-S7-C8 73°,0.000
2,C1-C2-C3-C4 112°; C2-C3-C4-N5 173°; C3-C4-N5-C6 101°; N5-C6-S7-C8 77°,0.003
3,C1-C2-C3-C4 114°; C2-C3-C4-N5 179°; C3-C4-N5-C6 -103°; N5-C6-S7-C8 -78°,0.006
4,C1-C2-C3-C4 106°; C2-C3-C4-N5 -72°; C3-C4-N5-C6 128°; N5-C6-S7-C8 -79°,0.006
5,C1-C2-C3-C4 112°; C2-C3-C4-N5 173°; C3-C4-N5-C6 103°; N5-C6-S7-C8 -174°,0.014

C=CCC/N=C/c1ccc(C(F)(F)F)cc1:

conformer,shape,energy above the lowest (eV)
1,C1-C2-C3-C4 -115°; C2-C3-C4-N5 -63°; C3-C4-N5-C6 120°; N5-C6-C7-C8 -180°; C9-C10-C11-F12 -21°,0.000
2,C1-C2-C3-C4 113°; C2-C3-C4-N5 -71°; C3-C4-N5-C6 108°; N5-C6-C7-C8 -1°; C9-C10-C11-F12 -156°,0.004
3,C1-C2-C3-C4 118°; C2-C3-C4-N5 177°; C3-C4-N5-C6 121°; N5-C6-C7-C8 -178°; C9-C10-C11-F12 160°,0.013
4,C1-C2-C3-C4 -117°; C2-C3-C4-N5 -179°; C3-C4-N5-C6 120°; N5-C6-C7-C8 0°; C9-C10-C11-F12 -41°,0.018
5,C1-C2-C3-C4 122°; C2-C3-C4-N5 63°; C3-C4-N5-C6 121°; N5-C6-C7-C8 176°; C9-C10-C11-F12 -33°,0.026

C=CCC/N=C\c1ccc(C(F)(F)F)cc1:

conformer,shape,energy above the lowest (eV)
1,C1-C2-C3-C4 -117°; C2-C3-C4-N5 -63°; C3-C4-N5-C6 124°; N5-C6-C7-C8 131°; C9-C10-C11-F12 5°,0.000
2,C1-C2-C3-C4 -115°; C2-C3-C4-N5 -63°; C3-C4-N5-C6 125°; N5-C6-C7-C8 -54°; C9-C10-C11-F12 143°,0.001
3,C1-C2-C3-C4 117°; C2-C3-C4-N5 64°; C3-C4-N5-C6 -145°; N5-C6-C7-C8 141°; C9-C10-C11-F12 -154°,0.008
4,C1-C2-C3-C4 114°; C2-C3-C4-N5 -71°; C3-C4-N5-C6 107°; N5-C6-C7-C8 60°; C9-C10-C11-F12 152°,0.014
5,C1-C2-C3-C4 117°; C2-C3-C4-N5 175°; C3-C4-N5-C6 143°; N5-C6-C7-C8 41°; C9-C10-C11-F12 94°,0.016